## Computed enthalpies of isomers (isolated molecules, 298.15 K, ±2 kJ/mol)

### C13H12O2

isomer: enthalpy above the lowest of these (kJ/mol)
Oc1cccc(OCc2ccccc2)c1: 144.9
CC(=O)c1ccc2cccc(CO)c2c1: 83.8
CC(=O)Oc1ccc2cccc(C)c2c1: 42.6
CCc1ccc2cccc(C(=O)O)c2c1: 9.5
CCc1cccc2ccc(C(=O)O)cc12: 0.0

### C9H12S

C#CC/C(=C\SC)C1CC1: 329.4
C#C[C@@H]1C[C@H]2CCCS[C@H]21: 242.1
C#C[C@@H]1C=CCC[C@H]1SC: 230.7
C=C(C)c1ccc(CC)s1: 57.1
CCc1ccc(SC)cc1: 12.4
Cc1cccc(CCS)c1: 0.0